## Acidities (computed, gas phase, 298.15 K, ±2 kJ/mol)

### CSc1coc(NC(C)=O)n1

ion formed,atom,deprotonation enthalpy (kJ/mol)
CSc1coc([N-]C(C)=O)n1,N,1422
[CH2-]C(=O)Nc1nc(SC)co1,C,1514

### CSc1coc(S)n1

ion formed,atom,deprotonation enthalpy (kJ/mol)
CSc1coc([S-])n1,S,1368

### CSc1nc(C(=O)O)co1

ion formed,atom,deprotonation enthalpy (kJ/mol)
CSc1nc(C(=O)[O-])co1,O,1417